## Enthalpies of isomers, calculated (isolated molecules, 298.15 K)

### C13H14 (±0.2 kcal/mol)

isomer: relative enthalpy (kcal/mol)
CC#C/C=C/Cc1ccc(C)cc1: 0.6
CC#C/C=C\Cc1ccc(C)cc1: 0.0

### C10H10F3N3O3S (±0.9 kcal/mol)

C#Cc1cc(O[C@H](CN)S(N)(=O)=O)ncc1C(F)(F)F: 4.1
N#Cc1cc(CS(=O)(=O)CC(F)(F)F)c(CCO)nn1: 0.0
O=C[C@H]1C[C@H](C(F)(F)F)C[C@@H]1S(=O)(=O)c1nccnn1: 2.2

### C7H11FO3 (±0.2 kcal/mol)

COC(=O)C[C@]1(F)CC[C@H]1O: 2.3
COC(=O)C[C@]1(F)CC[C@@H]1O: 0.0

### C12H14N2O3S2 (±0.3 kcal/mol)

C[C@H](c1ccncc1)[C@H](c1ncsc1O)S(C)(=O)=O: 0.2
C[C@H](c1ccncc1)[C@@H](c1ncsc1O)S(C)(=O)=O: 0.0

### C6H11NO3 (±0.5 kcal/mol)

O=C(O)N(CCO)C1CC1: 9.1
C=C[C@H](O)C(=O)OCCN: 14.6
CO[C@H]1OCCN1C(C)=O: 6.7
NC(=O)[C@H]1CCCOCO1: 0.0
C=CCOC(=O)[C@H](O)CN: 13.5
NCOC(=O)[C@H](O)C1CC1: 15.0
O=[N+]([O-])[C@H]1CCCOCC1: 69.1
C1N[C@H]2OCOC[C@H]2CO1: 23.8

### C9H21BN2O2 (±0.2 kcal/mol)

CN(C)[C@H]1CC[C@@H](B(O)O)CCNC1: 0.0
CN(C)[C@H]1CC[C@H](B(O)O)CCNC1: 0.4

### C5H10N2O (±0.4 kcal/mol)

C=CCNCC(N)=O: 5.3
CN(C)COCC#N: 27.7
O=CN1CCNCC1: 0.2
C=CCN(C=O)CN: 12.1
CN(CC1CC1)N=O: 67.9
C=CCNC(=O)NC: 0.0
COCC1=NNCC1: 36.3
OCCC1=NNCC1: 23.1

### C9H13NO (±0.5 kcal/mol)

C=C(C)CC(=O)NCC#CC: 38.7
C#CC/C=C/[C@H](CN)OC=C: 78.4
C/C=C/C=C/C=C/NC(C)=O: 16.2
COc1cccc(C(C)C)n1: 0.0
COc1cccc(CCN)c1: 10.5